Computed vibrations (gas phase, harmonic)

**CC(C)(C)c1cc2cccc(C=O)c2[nH]1, C13H15NO**

Vibrational wavenumbers, cm⁻¹: 32, 80, 116, 132, 198, 206, 214, 236, 272, 287, 296, 302, 320, 348, 398, 423, 436, 517, 519, 551, 579, 595, 598, 662, 718, 737, 759, 782, 816, 844, 895, 919, 947, 959, 965, 978, 984, 1020, 1050, 1054, 1069, 1078, 1128, 1192, 1204, 1247, 1252, 1261, 1283, 1327, 1364, 1382, 1402, 1403, 1412, 1430, 1436, 1487, 1490, 1493, 1495, 1510, 1511, 1520, 1530, 1590, 1641, 1654, 1718, 2952, 3029, 3031, 3036, 3105, 3109, 3113, 3114, 3117, 3118, 3175, 3185, 3206, 3260, 3640
Zero-point energy: 157.9 kcal/mol
Entropy at 298.15 K (vibrations below 60 cm^-1 counted as 60): 477.4 J/(mol K)
Rotational constants (GHz): 1.065, 0.431, 0.329

**CC(C)(C)c1cc2cccc(CO)c2[nH]1, C13H17NO**

Vibrational wavenumbers, cm⁻¹: 31, 77, 92, 116, 154, 205, 211, 236, 262, 275, 287, 296, 318, 336, 353, 389, 422, 432, 499, 521, 540, 551, 577, 601, 639, 710, 725, 757, 779, 814, 842, 884, 904, 946, 958, 964, 967, 974, 986, 1037, 1050, 1053, 1067, 1082, 1134, 1184, 1200, 1216, 1247, 1255, 1273, 1280, 1329, 1348, 1371, 1387, 1401, 1404, 1416, 1430, 1440, 1483, 1486, 1489, 1494, 1509, 1511, 1511, 1521, 1536, 1594, 1644, 1660, 3027, 3030, 3035, 3035, 3086, 3102, 3107, 3112, 3112, 3116, 3117, 3170, 3183, 3201, 3257, 3653, 3825
Zero-point energy: 172.7 kcal/mol
Entropy at 298.15 K (vibrations below 60 cm^-1 counted as 60): 491.0 J/(mol K)
Rotational constants (GHz): 1.016, 0.424, 0.324

**CC(C)(C)c1cc2cccc(Cl)c2[nH]1, C12H14ClN**

Vibrational wavenumbers, cm⁻¹: 30, 79, 114, 155, 204, 213, 235, 270, 274, 287, 297, 334, 345, 395, 403, 426, 445, 529, 531, 545, 577, 616, 678, 705, 745, 775, 812, 832, 877, 898, 946, 956, 960, 965, 970, 986, 1050, 1053, 1069, 1132, 1162, 1213, 1220, 1247, 1254, 1280, 1331, 1346, 1377, 1402, 1404, 1430, 1434, 1477, 1486, 1489, 1494, 1510, 1511, 1520, 1533, 1589, 1622, 1669, 3028, 3030, 3036, 3102, 3106, 3113, 3114, 3118, 3118, 3186, 3201, 3214, 3258, 3675
Zero-point energy: 145.8 kcal/mol
Entropy at 298.15 K (vibrations below 60 cm^-1 counted as 60): 469.2 J/(mol K)
Rotational constants (GHz): 1.077, 0.402, 0.312

**CC(C)(C)c1cc2cccc(N)c2[nH]1, C12H16N2**

Vibrational wavenumbers, cm⁻¹: 32, 79, 135, 184, 197, 228, 239, 248, 276, 283, 288, 296, 339, 347, 383, 436, 444, 494, 546, 556, 568, 586, 614, 702, 724, 742, 757, 793, 820, 843, 874, 887, 945, 958, 962, 964, 985, 1038, 1050, 1052, 1080, 1127, 1156, 1192, 1215, 1246, 1255, 1272, 1305, 1344, 1367, 1394, 1400, 1404, 1429, 1441, 1486, 1486, 1488, 1494, 1508, 1511, 1521, 1541, 1600, 1636, 1666, 1676, 3027, 3030, 3036, 3099, 3105, 3112, 3114, 3117, 3118, 3169, 3186, 3202, 3255, 3520, 3618, 3670
Zero-point energy: 162.3 kcal/mol
Entropy at 298.15 K (vibrations below 60 cm^-1 counted as 60): 468.6 J/(mol K)
Rotational constants (GHz): 1.457, 0.438, 0.364

**CC(C)(C)c1cc2cccc(S(C)(=O)=O)c2[nH]1, C13H17NO2S**

Vibrational wavenumbers, cm⁻¹: 30, 36, 81, 97, 104, 190, 201, 216, 224, 240, 264, 278, 283, 292, 296, 318, 330, 351, 377, 424, 440, 472, 515, 544, 547, 562, 580, 600, 625, 679, 715, 755, 772, 790, 819, 836, 879, 927, 947, 956, 960, 966, 976, 981, 986, 988, 1050, 1054, 1075, 1132, 1154, 1181, 1210, 1230, 1247, 1256, 1283, 1323, 1342, 1352, 1365, 1381, 1402, 1404, 1431, 1437, 1458, 1463, 1484, 1487, 1490, 1494, 1510, 1511, 1520, 1528, 1589, 1627, 1656, 3029, 3031, 3036, 3057, 3105, 3109, 3113, 3114, 3116, 3118, 3163, 3174, 3185, 3198, 3211, 3261, 3627
Zero-point energy: 176.2 kcal/mol
Entropy at 298.15 K (vibrations below 60 cm^-1 counted as 60): 533.2 J/(mol K)
Rotational constants (GHz): 0.713, 0.303, 0.235